Conformers, computed (gas phase, atoms numbered as in the SMILES, hydrogens last, machine-learned potential, ±0.1 kcal/mol):

C=C[C@@]1(NOC)[C@@H]2[C@@H](P(C)C)C[C@@H](S(C)(=O)=O)C[C@@H]21

{"conformer": "1", "shape": "C1-C2-C3-N4 128°; C2-C3-N4-O5 60°; C3-N4-O5-C6 160°; C7-C8-P9-C10 -68°; C12-C13-S14-C15 57°", "delta_e_kcal_per_mol": 0.00}
{"conformer": "2", "shape": "C1-C2-C3-N4 -130°; C2-C3-N4-O5 -59°; C3-N4-O5-C6 -145°; C7-C8-P9-C10 -171°; C12-C13-S14-C15 61°", "delta_e_kcal_per_mol": 0.02}
{"conformer": "3", "shape": "C1-C2-C3-N4 -133°; C2-C3-N4-O5 -60°; C3-N4-O5-C6 -152°; C7-C8-P9-C10 -72°; C12-C13-S14-C15 -176°", "delta_e_kcal_per_mol": 0.30}
{"conformer": "4", "shape": "C1-C2-C3-N4 -122°; C2-C3-N4-O5 -61°; C3-N4-O5-C6 -146°; C7-C8-P9-C10 176°; C12-C13-S14-C15 -65°", "delta_e_kcal_per_mol": 1.06}
{"conformer": "5", "shape": "C1-C2-C3-N4 -5°; C2-C3-N4-O5 66°; C3-N4-O5-C6 151°; C7-C8-P9-C10 -66°; C12-C13-S14-C15 -167°", "delta_e_kcal_per_mol": 2.05}

C=C[C@@]1(NOC)[C@@H]2[C@H](P(C)C)C[C@H](S(C)(=O)=O)C[C@@H]21

{"conformer": "1", "shape": "C1-C2-C3-N4 -137°; C2-C3-N4-O5 -58°; C3-N4-O5-C6 -157°; C7-C8-P9-C10 67°; C12-C13-S14-C15 177°", "delta_e_kcal_per_mol": 0.00}
{"conformer": "2", "shape": "C1-C2-C3-N4 -173°; C2-C3-N4-O5 -58°; C3-N4-O5-C6 -156°; C7-C8-P9-C10 167°; C12-C13-S14-C15 175°", "delta_e_kcal_per_mol": 0.08}
{"conformer": "3", "shape": "C1-C2-C3-N4 -172°; C2-C3-N4-O5 -56°; C3-N4-O5-C6 -163°; C7-C8-P9-C10 166°; C12-C13-S14-C15 -63°", "delta_e_kcal_per_mol": 0.30}
{"conformer": "4", "shape": "C1-C2-C3-N4 142°; C2-C3-N4-O5 -60°; C3-N4-O5-C6 -155°; C7-C8-P9-C10 68°; C12-C13-S14-C15 63°", "delta_e_kcal_per_mol": 1.09}

C=C[C@@]1(NOC)[C@@H]2[C@H]1C[C@H](S(C)(=O)=O)C[C@@H]2P(C)C

{"conformer": "1", "shape": "C1-C2-C3-N4 83°; C2-C3-N4-O5 63°; C3-N4-O5-C6 138°; C9-C10-S11-C12 173°; C15-C16-P17-C18 75°", "delta_e_kcal_per_mol": 0.00}
{"conformer": "2", "shape": "C1-C2-C3-N4 19°; C2-C3-N4-O5 87°; C3-N4-O5-C6 -133°; C9-C10-S11-C12 62°; C15-C16-P17-C18 72°", "delta_e_kcal_per_mol": 0.06}
{"conformer": "3", "shape": "C1-C2-C3-N4 18°; C2-C3-N4-O5 87°; C3-N4-O5-C6 -133°; C9-C10-S11-C12 173°; C15-C16-P17-C18 173°", "delta_e_kcal_per_mol": 0.21}
{"conformer": "4", "shape": "C1-C2-C3-N4 -109°; C2-C3-N4-O5 84°; C3-N4-O5-C6 -123°; C9-C10-S11-C12 -68°; C15-C16-P17-C18 177°", "delta_e_kcal_per_mol": 0.92}

C1CCS[C@@H]2CCCCNC[C@H]2CC1

{"conformer": "1", "shape": "differs in other angles", "delta_e_kcal_per_mol": 0.00}
{"conformer": "2", "shape": "differs in other angles", "delta_e_kcal_per_mol": 0.66}
{"conformer": "3", "shape": "differs in other angles", "delta_e_kcal_per_mol": 1.28}
{"conformer": "4", "shape": "differs in other angles", "delta_e_kcal_per_mol": 1.71}
{"conformer": "5", "shape": "differs in other angles", "delta_e_kcal_per_mol": 3.41}

CCO[C@@]12CCC[C@@H]1CCCCC[C@H]2C(C)(C)C

{"conformer": "1", "shape": "C1-C2-O3-C4 180°; C2-O3-C4-C5 -164°; C13-C14-C15-C16 -174°", "delta_e_kcal_per_mol": 0.00}
{"conformer": "2", "shape": "C1-C2-O3-C4 109°; C2-O3-C4-C5 -168°; C13-C14-C15-C16 -53°", "delta_e_kcal_per_mol": 2.95}
{"conformer": "3", "shape": "C1-C2-O3-C4 165°; C2-O3-C4-C5 -54°; C13-C14-C15-C16 -51°", "delta_e_kcal_per_mol": 3.02}
{"conformer": "4", "shape": "C1-C2-O3-C4 -170°; C2-O3-C4-C5 -148°; C13-C14-C15-C16 -38°", "delta_e_kcal_per_mol": 4.16}

CCO[C@@]12CCC[C@H]1CCCCC[C@@H]2C(C)(C)C

{"conformer": "1", "shape": "C1-C2-O3-C4 176°; C2-O3-C4-C5 -19°; C13-C14-C15-C16 65°", "delta_e_kcal_per_mol": 0.00}
{"conformer": "2", "shape": "C1-C2-O3-C4 -174°; C2-O3-C4-C5 178°; C13-C14-C15-C16 66°", "delta_e_kcal_per_mol": 0.72}
{"conformer": "3", "shape": "C1-C2-O3-C4 -173°; C2-O3-C4-C5 -165°; C13-C14-C15-C16 67°", "delta_e_kcal_per_mol": 2.15}
{"conformer": "4", "shape": "C1-C2-O3-C4 96°; C2-O3-C4-C5 -49°; C13-C14-C15-C16 66°", "delta_e_kcal_per_mol": 3.26}